Reaction energies (computed, isolated molecules, 298.15 K, from a machine-learned potential, ±0.03 eV)

| reaction | reaction enthalpy (eV) |
| --- | --- |
| C=CCC=CCC#N + hydrogen bromide (Br) ⇌ N#CCC=CCCCBr | -0.789 |
| C=CCC=CCC(=O)N=[N+]=[N-] + hydrogen ([H][H]) ⇌ C=CCCCCC(=O)N=[N+]=[N-] | -1.262 |
| C=CCC=CCC(C)(C)C + hydrogen chloride (Cl) ⇌ C=CCC(Cl)CCC(C)(C)C | -0.649 |
| C=CCC=CCC(N)=O + water (O) ⇌ NC(=O)CC=CCCCO | -0.445 |